## Enthalpies of homolysis (computed, isolated molecules, 298.15 K, ±0.5 kcal/mol)

### OCn1cnnc1

bond: radicals formed, enthalpy of homolysis (kcal/mol)
C-O: [OH] (hydroxyl radical) + [CH2]n1cnnc1, 91.1
C-N: [CH2]O + C1=NN=C[N]1, 87.2
O-H: [O]Cn1cnnc1 + [H] (hydrogen atom), 106.9
C-H: O[CH]n1cnnc1 + [H] (hydrogen atom), 94.9
C-H: OCn1[c]nnc1 + [H] (hydrogen atom), 118.2

### NC(=O)c1nc2ccc(N)cc2[nH]1

C-N: [NH2] (amino radical) + Nc1ccc2nc([C]=O)[nH]c2c1, 105.8
C-C: N[C]=O + Nc1ccc2n[c][nH]c2c1, 110.7
C-N: NC(=O)c1nc2cc[c]cc2[nH]1 + [NH2] (amino radical), 104.0
N-H: [NH]C(=O)c1nc2ccc(N)cc2[nH]1 + [H] (hydrogen atom), 115.7
C-H: NC(=O)c1nc2[c]cc(N)cc2[nH]1 + [H] (hydrogen atom), 114.5
C-H: NC(=O)c1nc2c[c]c(N)cc2[nH]1 + [H] (hydrogen atom), 113.6
N-H: [NH]c1ccc2nc(C(N)=O)[nH]c2c1 + [H] (hydrogen atom), 89.3
C-H: NC(=O)c1nc2ccc(N)[c]c2[nH]1 + [H] (hydrogen atom), 114.7
N-H: NC(=O)C1=Nc2ccc(N)cc2[N]1 + [H] (hydrogen atom), 97.3